# Vibrations, calculated (isolated molecules, harmonic)

## CC(=O)[C@H]1CO[C@@H](F)C1, C6H9FO2

Frequencies (harmonic, cm-1): 32, 43, 111, 189, 204, 285, 363, 418, 523, 538, 609, 617, 792, 815, 865, 944, 968, 991, 997, 1020, 1030, 1103, 1119, 1165, 1203, 1217, 1255, 1294, 1327, 1359, 1366, 1384, 1397, 1417, 1473, 1487, 1493, 1527, 1779, 3037, 3041, 3059, 3094, 3111, 3137, 3141, 3154, 3165
Zero-point energy: 92.4 kcal/mol
Entropy at 298.15 K (vibrations below 60 cm^-1 counted as 60): 389.8 J/(mol K)
Rotational constants (GHz): 3.002, 1.156, 0.998

## CP(C)/C=C\c1ccncc1, C9H12NP

Frequencies (harmonic, cm-1): 28, 65, 102, 154, 172, 200, 210, 242, 250, 276, 386, 417, 481, 541, 622, 676, 686, 702, 712, 731, 765, 829, 836, 862, 891, 902, 926, 971, 982, 990, 1006, 1009, 1092, 1112, 1192, 1229, 1244, 1281, 1315, 1330, 1364, 1402, 1443, 1466, 1468, 1478, 1483, 1529, 1591, 1637, 1650, 3030, 3035, 3120, 3122, 3122, 3130, 3138, 3148, 3172, 3173, 3190, 3192
Zero-point energy: 117.9 kcal/mol
Entropy at 298.15 K (vibrations below 60 cm^-1 counted as 60): 442.1 J/(mol K)
Rotational constants (GHz): 2.376, 0.513, 0.464

## C=C[C@H](Br)OC/C=C\CCl, C7H10BrClO

Frequencies (harmonic, cm-1): 31, 43, 71, 85, 109, 171, 210, 232, 286, 306, 358, 399, 442, 542, 554, 597, 718, 731, 793, 920, 937, 953, 975, 1006, 1009, 1014, 1027, 1101, 1138, 1198, 1211, 1235, 1278, 1285, 1305, 1312, 1370, 1390, 1441, 1472, 1495, 1520, 1694, 1708, 3071, 3099, 3099, 3131, 3150, 3158, 3168, 3182, 3191, 3247
Zero-point energy: 98.9 kcal/mol
Entropy at 298.15 K (vibrations below 60 cm^-1 counted as 60): 458.1 J/(mol K)
Rotational constants (GHz): 0.885, 0.551, 0.503